# Calculated binding of pairs of molecules (gas phase, best geometry found, against the relaxed molecules far apart, ±0.4 kJ/mol)

pair                                     binding energy (kJ/mol)  closest contact
SC1C=C1 with C=C                         10.4                     S···H 3.04 Å
OCCO with S=C=S                          12.5                     H···S 2.74 Å
N with C#C                               15.2                     N···H 2.28 Å
C=C(C)CCCl with Cc1ccccc1                21.2                     H···C 2.82 Å
C#CNC(N)=O with COC                      23.8                     H···O 1.96 Å
NC(=O)NCF with Clc1ccccc1                23.9                     H···C 2.50 Å
O=C(O)CCO with C#N                       25.7                     O···H 1.98 Å
CS[C@@H](O)CCl with CC=O                 28.6                     H···O 1.89 Å
C=CC/C=N/O with C=O                      29.8                     H···O 1.89 Å
OC1=CCCC1 with CO                        30.6                     H···O 1.83 Å
O/N=C(/O)CF with CC=O                    36.7                     H···O 1.82 Å
C[C@@H](N)C=O with O=c1cc[nH]c(=O)[nH]1  49.5                     N···H 1.86 Å